Reaction energies (computed, gas phase, 298.15 K, machine-learned potential, ±0.04 eV):

reaction                                                                         type                                              reaction enthalpy (eV)  ΔG (eV)
CC(C)(C)C + CN(C)CNC(=O)c1ccccc1 = CN(C)C(NC(=O)c1ccccc1)C(C)(C)C + C            reverse of the exchange of groups with methane    -0.046                  0.012
CN(C)C(NC(=O)c1ccc(Cl)cc1)C(C)(C)C + Cl = CN(C)C(NC(=O)c1ccccc1)C(C)(C)C + ClCl  reverse of the chlorination of the aromatic ring  1.269                   1.243